Heats of reaction (computed, gas phase, 298.15 K, machine-learned potential, ±0.7 kcal/mol)

reaction	heat of reaction (kcal/mol)	ΔG (kcal/mol)
O=C(CC(F)F)CC(O)[SiH3] + C → CCC(F)F + O=CCC(O)[SiH3]	7.6	5.4
O=COCCc1ccncc1 + ClCl → O=COCC(Cl)c1ccncc1 + Cl	-27.8	-26.9
CC(C)(C)c1cccc(F)c1C(=O)O + ClCl → CC(C)(CCl)c1cccc(F)c1C(=O)O + Cl	-28.8	-28.0
CN(C)c1cc[nH]c(=O)c1 + ClCl → CN(C)c1cc(=O)[nH]cc1Cl + Cl	-23.6	-22.3
COP(=O)(OC)C(C)CS + ClCl → COP(=O)(OC)C(C)C(S)Cl + Cl	-27.2	-26.2
CC(Br)CC1CC1 → CC=CC1CC1 + Br	18.0	7.0
CCc1ccc2ccc(CO)nc2c1 + ClCl → OCc1ccc2ccc(CCCl)cc2n1 + Cl	-28.4	-27.9
CC(C)CC=Cc1cccc(C(C)(C)C)c1 + ClCl → CC(C)CC=Cc1ccc(Cl)c(C(C)(C)C)c1 + Cl	-26.2	-25.4
NC(=O)CC#CCC=O + [H][H] → NC(=O)CC=CCC=O	-39.1	-30.0
COC(=O)c1cccc(-c2ccccc2)c1N + ClCl → Nc1c(C(=O)OCCl)cccc1-c1ccccc1 + Cl	-28.5	-27.5
COC(=O)c1cocc1O + ClCl → O=C(OCCl)c1cocc1O + Cl	-27.6	-26.9
O=[N+]([O-])c1cc(Br)no1 + ClCl → O=[N+]([O-])c1onc(Br)c1Cl + Cl	-21.5	-21.0